Relaxed molecules: calculated positions (Å); atoms in no particular order

atom x y z
H1 -0.205 0.792 3.061
C2 -0.163 -1.128 -0.633
H3 -0.777 2.264 2.256
N4 1.713 0.947 -3.573
N5 0.477 -1.477 1.693
N6 -0.306 0.722 0.938
H7 -1.006 0.611 -1.146
H8 1.078 2.267 0.760
H9 0.981 -2.164 1.145
C10 -0.440 -0.418 -2.931
H11 -0.026 -1.963 2.418
H12 -1.459 -0.970 1.036
H13 1.740 0.798 1.516
C14 1.068 1.179 0.741
H15 1.439 0.853 -0.230
O16 0.459 -2.125 -0.950
H17 -0.279 -1.472 -3.145
H18 -1.273 -0.058 -3.530
C19 -0.804 1.177 2.227
C20 -0.411 -0.732 0.827
N21 -0.743 -0.286 -1.529
H22 -1.836 0.855 2.356
C23 0.772 0.331 -3.309

Bonds of each atom but hydrogen, with their lengths:
C2: O16 1.217, C20 1.533, N21 1.359
N4: C23 1.155
N5: H9 1.013, H11 1.007, C20 1.447
N6: C14 1.461, C19 1.455, C20 1.462
C10: H17 1.087, H18 1.087, N21 1.440, C23 1.474
C14: N6 1.461, H8 1.088, H13 1.094, H15 1.089
O16: C2 1.217
C19: H1 1.097, H3 1.088, N6 1.455, H22 1.089
C20: C2 1.533, N5 1.447, N6 1.462, H12 1.095
N21: C2 1.359, H7 1.010, C10 1.440
C23: N4 1.155, C10 1.474

Double bond: C2=O16
Triple bond: N4#C23

SMILES: CN(C)[C@H](N)C(=O)NCC#N

Atoms in the order of the SMILES: C14, N6, C19, C20, N5, C2, O16, N21, C10, C23, N4

atom x y z
H1 -4.293 -3.547 -2.573
H2 5.239 1.884 -0.760
C3 0.741 0.579 0.443
H4 0.786 0.444 -1.699
C5 -0.711 0.324 0.555
C6 3.519 1.053 0.227
H7 -1.032 1.775 2.109
H8 -3.445 1.292 2.317
H9 -0.706 -1.208 -0.933
C10 -2.847 0.751 1.598
H11 -1.936 -2.014 -2.600
H12 -4.333 -2.234 -0.693
C13 -3.445 -0.200 0.780
H14 1.058 0.789 2.556
H15 5.391 1.777 0.994
O16 -3.474 -3.258 -2.986
C17 5.000 1.276 0.111
C18 -3.359 -1.885 -1.022
C19 -1.489 1.018 1.486
C20 1.374 0.593 -0.803
H21 3.470 1.214 2.364
C22 2.886 1.043 1.468
H23 3.203 0.845 -1.885
H24 -4.504 -0.400 0.868
C25 1.521 0.810 1.577
H26 5.529 0.328 0.007
C27 -1.322 -0.632 -0.255
C28 -2.873 -2.345 -2.180
C29 -2.692 -0.898 -0.167
C30 2.738 0.828 -0.906

Bonds of each atom but hydrogen, with their lengths:
C3: C5 1.478, C20 1.398, C25 1.396
C5: C3 1.478, C19 1.398, C27 1.394
C6: C17 1.502, C22 1.393, C30 1.394
C10: H8 1.080, C13 1.390, C19 1.389
C13: C10 1.390, H24 1.081, C29 1.397
O16: H1 0.962, C28 1.358
C17: H2 1.089, C6 1.502, H15 1.088, H26 1.091
C18: H12 1.086, C28 1.337, C29 1.466
C19: C5 1.398, H7 1.082, C10 1.389
C20: C3 1.398, H4 1.082, C30 1.388
C22: C6 1.393, H21 1.083, C25 1.389
C25: C3 1.396, H14 1.083, C22 1.389
C27: C5 1.394, H9 1.082, C29 1.398
C28: H11 1.079, O16 1.358, C18 1.337
C29: C13 1.397, C18 1.466, C27 1.398
C30: C6 1.394, C20 1.388, H23 1.084

Double bond: C18=C28
Aromatic bonds: C3:C20, C3:C25, C5:C19, C5:C27, C6:C22, C6:C30, C10:C13, C10:C19, C13:C29, C20:C30, C22:C25, C27:C29

SMILES: Cc1ccc(-c2cccc(/C=C/O)c2)cc1

Atoms in the order of the SMILES: C17, C6, C30, C20, C3, C5, C19, C10, C13, C29, C18, C28, O16, C27, C25, C22

atom x y z
H1 -2.271 0.453 3.072
H2 -0.905 2.275 -1.635
H3 -1.310 0.246 -4.169
H4 2.111 -0.174 -0.054
H5 -2.089 0.175 -2.576
H6 0.926 -2.274 -0.901
H7 -1.296 -1.261 -3.251
C8 1.152 0.251 0.256
H9 0.788 -1.173 1.832
H10 3.011 -0.208 2.210
C11 0.052 -0.269 -0.673
C12 2.110 0.292 2.569
H13 1.243 1.334 0.164
H14 -0.086 2.561 -3.182
H15 -1.067 -3.566 -0.403
H16 -2.029 -2.009 -0.136
C17 -0.334 0.576 2.250
C18 -1.089 -2.485 -0.384
H19 0.842 2.598 -1.690
H20 -0.328 1.661 2.245
C21 0.015 2.105 -2.197
C22 -1.404 -0.076 2.701
F23 2.339 1.663 2.484
H24 -1.438 -1.159 2.710
C25 -0.002 -1.764 -0.658
C26 0.906 -0.090 1.731
P27 0.360 0.312 -2.416
C28 -1.242 -0.177 -3.168
H29 -0.917 0.126 -0.352
H30 1.951 0.054 3.620

Bonds of each atom but hydrogen, with their lengths:
C8: H4 1.094, C11 1.531, H13 1.091, C26 1.534
C11: C8 1.531, C25 1.496, P27 1.863, H29 1.095
C12: H10 1.091, F23 1.393, C26 1.516, H30 1.089
C17: H20 1.085, C22 1.332, C26 1.500
C18: H15 1.081, H16 1.082, C25 1.333
C21: H2 1.091, H14 1.090, H19 1.088, P27 1.839
C22: H1 1.081, C17 1.332, H24 1.084
F23: C12 1.393
C25: H6 1.086, C11 1.496, C18 1.333
C26: C8 1.534, H9 1.094, C12 1.516, C17 1.500
P27: C11 1.863, C21 1.839, C28 1.836
C28: H3 1.089, H5 1.092, H7 1.089, P27 1.836

Double bonds: C17=C22, C18=C25

SMILES: C=C[C@H](CF)C[C@H](C=C)P(C)C

Atoms in the order of the SMILES: C22, C17, C26, C12, F23, C8, C11, C25, C18, P27, C21, C28

atom x y z
H1 3.446 -1.311 -0.288
O2 -2.309 0.460 1.797
H3 1.343 -1.298 -3.072
C4 1.521 -1.800 -1.034
C5 -2.097 -1.504 0.758
C6 -1.671 2.128 0.167
C7 1.026 -1.941 -2.262
C8 -0.472 2.735 0.865
H9 2.848 -0.203 -1.516
H10 -2.524 2.750 0.432
C11 2.557 -0.789 -0.646
H12 1.619 -0.410 1.285
C13 2.085 0.141 0.466
H14 1.170 -2.451 -0.241
C15 -1.756 -0.458 -0.161
C16 -2.422 -0.889 1.920
H17 0.289 -2.699 -2.484
H18 2.921 0.689 0.905
H19 -1.420 -0.557 -1.178
C20 -1.904 0.707 0.517
C21 1.105 1.174 -0.010
H22 -1.503 2.205 -0.905
O23 0.815 1.414 -1.149
O24 0.619 1.885 1.051
H25 -2.105 -2.563 0.573
O26 -0.432 3.830 1.326
H27 -2.746 -1.246 2.880

Bonds of each atom but hydrogen, with their lengths:
O2: C16 1.359, C20 1.365
C4: C7 1.331, C11 1.499, H14 1.084
C5: C15 1.434, C16 1.354, H25 1.075
C6: C8 1.514, H10 1.088, C20 1.482, H22 1.088
C7: H3 1.082, C4 1.331, H17 1.080
C8: C6 1.514, O24 1.395, O26 1.189
C11: H1 1.091, C4 1.499, H9 1.089, C13 1.525
C13: C11 1.525, H12 1.092, H18 1.092, C21 1.501
C15: C5 1.434, H19 1.076, C20 1.356
C16: O2 1.359, C5 1.354, H27 1.074
C20: O2 1.365, C6 1.482, C15 1.356
C21: C13 1.501, O23 1.200, O24 1.367
O23: C21 1.200
O24: C8 1.395, C21 1.367
O26: C8 1.189

Double bonds: C4=C7, C8=O26, C21=O23
Aromatic bonds: O2:C16, O2:C20, C5:C15, C5:C16, C15:C20

SMILES: C=CCCC(=O)OC(=O)Cc1ccco1

Atoms in the order of the SMILES: C7, C4, C11, C13, C21, O23, O24, C8, O26, C6, C20, C15, C5, C16, O2

atom x y z
N1 1.281 0.131 1.057
Cl2 0.403 -2.903 3.167
H3 -1.278 -1.925 0.681
H4 0.190 2.250 -1.990
H5 -1.657 0.778 -2.293
H6 1.627 1.443 -1.336
C7 0.604 1.746 -1.121
C8 -1.330 0.207 -1.438
O9 1.435 -0.795 2.092
C10 -0.235 0.559 -0.756
C11 -0.397 -1.390 0.976
C12 0.197 -0.227 0.404
C13 0.427 -1.671 2.007
H14 -1.923 -0.653 -1.160
H15 0.654 2.450 -0.291

Bonds of each atom but hydrogen, with their lengths:
N1: O9 1.397, C12 1.315
Cl2: C13 1.692
C7: H4 1.087, H6 1.088, C10 1.499, H15 1.090
C8: H5 1.079, C10 1.337, H14 1.081
O9: N1 1.397, C13 1.338
C10: C7 1.499, C8 1.337, C12 1.466
C11: H3 1.072, C12 1.426, C13 1.349
C12: N1 1.315, C10 1.466, C11 1.426
C13: Cl2 1.692, O9 1.338, C11 1.349

Double bond: C8=C10
Aromatic bonds: N1:O9, N1:C12, O9:C13, C11:C12, C11:C13

SMILES: C=C(C)c1cc(Cl)on1

Atoms in the order of the SMILES: C8, C10, C7, C12, C11, C13, Cl2, O9, N1

atom x y z
H1 -1.719 0.001 0.313
H2 0.427 -2.385 2.272
H3 1.911 2.779 1.974
H4 1.124 -1.116 0.378
N5 -0.302 -2.846 1.744
C6 -1.101 1.231 -2.131
H7 2.036 2.498 -0.507
H8 -2.108 -2.437 0.818
H9 0.825 1.294 2.089
C10 -0.926 -0.695 0.564
C11 1.566 1.854 1.534
H12 -1.825 -1.549 2.285
H13 0.137 -3.232 0.919
C14 -1.004 0.110 -2.844
H15 1.216 0.434 -1.570
C16 0.704 0.763 -0.659
O17 -0.390 1.590 -1.030
H18 -1.640 -0.001 -3.708
C19 -1.337 -1.896 1.371
H20 -0.337 -0.699 -2.593
O21 2.597 1.054 0.938
C22 1.643 1.683 0.089
C23 0.310 -0.443 0.142
H24 -1.805 2.011 -2.385

Bonds of each atom but hydrogen, with their lengths:
N5: H2 1.011, H13 1.011, C19 1.454
C6: C14 1.332, O17 1.359, H24 1.081
C10: H1 1.085, C19 1.504, C23 1.330
C11: H3 1.081, H9 1.082, O21 1.435, C22 1.457
C14: C6 1.332, H18 1.079, H20 1.078
C16: H15 1.096, O17 1.421, C22 1.512, C23 1.500
O17: C6 1.359, C16 1.421
C19: N5 1.454, H8 1.092, C10 1.504, H12 1.093
O21: C11 1.435, C22 1.424
C22: H7 1.083, C11 1.457, C16 1.512, O21 1.424
C23: H4 1.082, C10 1.330, C16 1.500

Double bonds: C6=C14, C10=C23

SMILES: C=CO[C@H](/C=C/CN)[C@H]1CO1

Atoms in the order of the SMILES: C14, C6, O17, C16, C23, C10, C19, N5, C22, C11, O21